**Tautomeric equilibria (computed, isolated molecules, 298.15 K, ±0.4 kcal/mol)**

| tautomer A | tautomer B | ΔH (A to B) (kcal/mol) | ΔG (A to B) (kcal/mol) |
| --- | --- | --- | --- |
| CC(=O)OPCB(O)O | C=C(O)OPCB(O)O | 25.3 | 26.2 |
| COC(=O)C(O)C(N)=O | COC(=O)C(=O)C(N)O | 21.3 | 20.5 |
| COC(=O)C(O)C(N)=O | COC(O)C(=O)C(=N)O | 29.1 | 28.7 |
| COC(=O)C(O)C(N)=O | COC(=O)C(O)=C(N)O | 10.0 | 9.9 |
| COC(=O)C(O)C(N)=O | COC(O)=C(O)C(N)=O | 13.1 | 12.4 |
| COC(=N)CCC(=O)O | COC(=N)CC=C(O)O | 21.4 | 22.2 |
| CC(=O)N1CCCO1 | C=C(O)N1CCCO1 | 21.4 | 22.1 |